Computed forces (±0.009 eV/Å), one bond to hydrogen stretched or pressed. Atoms in the order of the SMILES, hydrogens last

molecule,bond,relaxed length (Å),length (Å),"force on H, away from its neighbour (eV/Å)",energy above the relaxed shape (eV)
Nc1ccc(C[C@@H](Cl)CCO)cc1,N1–H14,1.00,1.21,-4.95,0.62
COC(=O)C1=C[C@@H]1CC(C)=O,C8–H18,1.10,1.20,-2.61,0.16